Enthalpies of isomers, computed (gas phase, 298.15 K):

C8H13NO4 (±1 kJ/mol):

isomer	ΔH relative to the lowest isomer listed (kJ/mol)
COC(=O)CC(=O)/C=C(/O)N(C)C	75
COC(=O)CC(=O)/C=C(\O)N(C)C	0

C19H31NO3 (±1.4 kJ/mol):

isomer	ΔH relative to the lowest isomer listed (kJ/mol)
O=C(N[C@H]1CCCCO1)[C@H]1CCC[C@@]23OCCCC[C@@H]2CC[C@@H]13	20
O=C(N[C@H]1CCCCO1)[C@H]1CCC[C@]23OCCCC[C@@H]2CC[C@@H]13	44
O=C(N[C@H]1CCCCO1)[C@H]1CCC[C@]23OCCCC[C@H]2CC[C@@H]13	7
O=C(N[C@H]1CCCCO1)[C@H]1CCC[C@@]23OCCCC[C@@H]2CC[C@H]13	0

C5H10N2O3 (±1.9 kJ/mol):

isomer	ΔH relative to the lowest isomer listed (kJ/mol)
CO[C@H]1CCN([N+](=O)[O-])C1	360
CC(=O)N/C(CCO)=N\O	94
NN1CCO[C@H](C(=O)O)C1	91
C=CCC[C@](N)(O)[N+](=O)[O-]	277
NCCOC(=O)[C@H](N)C=O	28
NC/C(CCC(=O)O)=N/O	91
NC(=O)[C@H](CCCO)N=O	172
NCCNC(=O)OCC=O	0

C5H10O3Si (±0.8 kJ/mol):

isomer	ΔH relative to the lowest isomer listed (kJ/mol)
O=C(/C=C/CO)OC[SiH3]	0
O=C(/C=C\CO)OC[SiH3]	3

C8H12O (±0.8 kJ/mol):

isomer	ΔH relative to the lowest isomer listed (kJ/mol)
C=C/C(=C\OC)C1CC1	0
C=C/C(=C/OC)C1CC1	2

C10H15NOS (±2 kJ/mol):

isomer	ΔH relative to the lowest isomer listed (kJ/mol)
C#C[C@H]1O[C@H]2CCC[C@H](CN)[C@H]2S1	224
CCc1cccnc1SCCCO	37
C[C@H]1CCC[C@@H](Oc2cscn2)C1	33
CCO[C@H](c1nccs1)C1CCC1	144
CSc1ccccc1[C@H](CN)CO	63
CS[C@]12CC[C@H]1C[C@](C)(C#N)OC2	138
CSc1c(C(C)C)ccc(O)c1N	0

C15H14O (±1.1 kJ/mol):

isomer	ΔH relative to the lowest isomer listed (kJ/mol)
C#CC/C(=C\C=C)C(=O)Cc1ccccc1	0
C#CC/C(=C/C=C)C(=O)Cc1ccccc1	8

C8H11BrO (±1.9 kJ/mol):

isomer	ΔH relative to the lowest isomer listed (kJ/mol)
CC(=O)CC1=CCC[C@H]1Br	0
CC(=O)C[C@H]1C[C@@H]1/C=C\Br	116
OCC[C@@H]1C=C[C@H](Br)C=C1	66
C=C/C=C/CO[C@H](Br)C=C	176
Br[C@H]1CCC=C[C@@H]1[C@@H]1CO1	120
COC[C@@H]1C=C[C@H](Br)C=C1	110
CC(=O)[C@H]1C=CCC[C@@H]1Br	0
CC(=O)C/C=C/[C@H]1C[C@H]1Br	123